**Bond dissociation enthalpies of O=[N+]([O-])CC=NCO (computed, isolated molecules, 298.15 K, ±1.9 kJ/mol)**

bond,radicals formed,bond dissociation enthalpy (kJ/mol)
C-N,O=[N+][O-] + [CH2]C=NCO,203
C-H,O=[N+]([O-])CC=N[CH]O + [H],325
C-N,[N]=CC[N+](=O)[O-] + [CH2]O,325
C-O,[CH2]N=CC[N+](=O)[O-] + [OH],357
C-H,O=[N+]([O-])[CH]C=NCO + [H],371
C-C,[CH2][N+](=O)[O-] + [CH]=NCO,375
C-H,O=[N+]([O-])C[C]=NCO + [H],416
O-H,[O]CN=CC[N+](=O)[O-] + [H],442